# Enthalpies of isomers of C10H10N6OS, calculated (isolated molecules, 298.15 K, ±3 kJ/mol)

isomer: enthalpy above the lowest of these (kJ/mol)
O=C(Nc1ccc2c(c1)NCC2)Nc1nnns1: 0.0
C=Cc1ccnnc1[C@@H](N)C(=O)Nc1ncns1: 48.6
O=Cc1cnccc1SCNNc1ncncn1: 85.6
N#Cc1n[nH]cc1/C=C(\CO)c1nnsc1CN: 171.8